**Computed electron affinities of radicals (gas phase, 298.15 K, ±0.8 kcal/mol)**

{"radical": "[NH]C(=O)C(Cl)(CCCO)C(F)(C#CBr)S(=O)(=O)c1onnc1O", "anion": "[NH-]C(=O)C(Cl)(CCCO)C(F)(C#CBr)S(=O)(=O)c1onnc1O", "electron_affinity_kcal_per_mol": 112.5}